Deprotonation enthalpies, calculated (isolated molecules, 298.15 K, machine-learned potential, ±1.8 kJ/mol)

CC(N)(C#N)CCO:

ion formed	atom	deprotonation enthalpy (kJ/mol)
CC(N)(C#N)CC[O-]	O	1503
CC([NH-])(C#N)CCO	N	1521

CC(N)(C#N)CN:

ion formed	atom	deprotonation enthalpy (kJ/mol)
CC([NH-])(C#N)CN	N	1567
CC(N)(C#N)C[NH-]	N	1582

CC(N)(C#N)CO:

ion formed	atom	deprotonation enthalpy (kJ/mol)
CC(N)(C#N)C[O-]	O	1496
CC([NH-])(C#N)CO	N	1529